**Conformers, calculated (gas phase, atoms numbered as in the SMILES, hydrogens last, from a machine-learned potential, ±0.1 kcal/mol)**

CC(C)(C)[C@@H]1CC[C@H](S(C)(=O)=O)[C@H]([N+](=O)[O-])C1

| conformer | shape | relative energy (kcal/mol) |
| --- | --- | --- |
| 1 | C1-C2-C5-C6 -60°; C7-C8-S9-C10 165°; C8-C13-N14-O15 -117°; C2 on C5 equatorial; S9 on C8 axial; N14 on C13 equatorial | 0.00 |
| 2 | C1-C2-C5-C6 -58°; C7-C8-S9-C10 128°; C8-C13-N14-O15 -149°; C2 on C5 equatorial; S9 on C8 axial; N14 on C13 equatorial | 0.25 |
| 3 | C1-C2-C5-C6 -58°; C7-C8-S9-C10 -84°; C8-C13-N14-O15 77°; C2 on C5 equatorial; S9 on C8 axial; N14 on C13 equatorial | 4.21 |
| 4 | C1-C2-C5-C6 -167°; C7-C8-S9-C10 -39°; C8-C13-N14-O15 143° | 4.86 |
| 5 | C1-C2-C5-C6 67°; C7-C8-S9-C10 -37°; C8-C13-N14-O15 49°; C2 on C5 equatorial; S9 on C8 axial; N14 on C13 equatorial | 5.76 |

CC(C)[C@@H]1C[C@@H](C(F)(F)F)CC[C@@H]1C(F)(F)F

| conformer | shape | relative energy (kcal/mol) |
| --- | --- | --- |
| 1 | C1-C2-C4-C5 -29°; C5-C6-C7-F8 -60°; C12-C13-C14-F15 64°; C2 on C4 axial; C7 on C6 equatorial; C14 on C13 equatorial | 0.00 |
| 2 | C1-C2-C4-C5 -176°; C5-C6-C7-F8 -175°; C12-C13-C14-F15 48°; C2 on C4 equatorial; C7 on C6 axial; C14 on C13 axial | 0.14 |
| 3 | C1-C2-C4-C5 61°; C5-C6-C7-F8 61°; C12-C13-C14-F15 -56°; C2 on C4 axial; C7 on C6 equatorial; C14 on C13 equatorial | 0.20 |
| 4 | C1-C2-C4-C5 38°; C5-C6-C7-F8 -174°; C12-C13-C14-F15 47°; C2 on C4 equatorial; C7 on C6 axial; C14 on C13 axial | 1.47 |
| 5 | C1-C2-C4-C5 -178°; C5-C6-C7-F8 -54°; C12-C13-C14-F15 55° | 2.42 |

CC(C)[C@@H]1C[C@@H](C(F)(F)F)CC[C@H]1C(F)(F)F

| conformer | shape | relative energy (kcal/mol) |
| --- | --- | --- |
| 1 | C1-C2-C4-C5 -164°; C5-C6-C7-F8 -180°; C12-C13-C14-F15 -177°; C2 on C4 axial; C7 on C6 equatorial; C14 on C13 axial | 0.00 |
| 2 | C1-C2-C4-C5 -63°; C5-C6-C7-F8 65°; C12-C13-C14-F15 -164°; C2 on C4 equatorial; C7 on C6 axial; C14 on C13 equatorial | 0.86 |
| 3 | C1-C2-C4-C5 -48°; C5-C6-C7-F8 65°; C12-C13-C14-F15 -174° | 1.85 |
| 4 | C1-C2-C4-C5 -69°; C5-C6-C7-F8 -58°; C12-C13-C14-F15 69°; C2 on C4 axial; C7 on C6 equatorial; C14 on C13 axial | 2.53 |
| 5 | C1-C2-C4-C5 51°; C5-C6-C7-F8 178°; C12-C13-C14-F15 180° | 2.89 |

CC(C)[C@@H]1C[C@H](C(F)(F)F)CC[C@@H]1C(F)(F)F

| conformer | shape | relative energy (kcal/mol) |
| --- | --- | --- |
| 1 | C1-C2-C4-C5 -53°; C5-C6-C7-F8 57°; C12-C13-C14-F15 166°; C2 on C4 equatorial; C7 on C6 equatorial; C14 on C13 axial | 0.00 |
| 2 | C1-C2-C4-C5 38°; C5-C6-C7-F8 58°; C12-C13-C14-F15 48°; C2 on C4 equatorial; C7 on C6 equatorial; C14 on C13 axial | 1.12 |
| 3 | C1-C2-C4-C5 -179°; C5-C6-C7-F8 -62°; C12-C13-C14-F15 -79°; C2 on C4 equatorial; C7 on C6 equatorial; C14 on C13 axial | 2.16 |
| 4 | C1-C2-C4-C5 -168°; C5-C6-C7-F8 53°; C12-C13-C14-F15 165° | 4.96 |
| 5 | C1-C2-C4-C5 -65°; C5-C6-C7-F8 -178°; C12-C13-C14-F15 -56° | 5.03 |